**Enthalpies of isomers (computed, isolated molecules, 298.15 K)**

**C6H9NO4 (±0.5 kcal/mol)**

isomer: ΔH relative to the lowest isomer listed (kcal/mol)
- CC(=O)OCNC(=O)CC=O: 0.0
- CO[C@@H]1COC(=O)[C@H]1C(N)=O: 2.4
- COC(=O)CC(=O)NCC=O: 4.5
- CO[C@@](O)(C#N)COC(C)=O: 21.7
- COC(=O)[C@@H]1O[C@@H]1NC(C)=O: 22.9
- C=CO[C@@H](/C=C/OC)[N+](=O)[O-]: 117.9

**C10H9F3 (±0.2 kcal/mol)**

- C/C(=C\c1ccccc1)C(F)(F)F: 0.0
- C/C(=C/c1ccccc1)C(F)(F)F: 2.1

**C7H7NO (±0.4 kcal/mol)**

- Cc1ccnc(C=O)c1: 0.0
- Cc1ccc(C=O)nc1: 0.5
- Cc1ncccc1C=O: 1.3
- C=Cc1ccc(O)nc1: 2.5
- C=Cc1cccnc1O: 2.8
- C=Cc1cc(O)ccn1: 7.7
- C=Cc1ccc(O)cn1: 10.4
- C=Cc1coc(C=C)n1: 26.4

**C7H9NO (±0.4 kcal/mol)**

- C=C/N=C/C=C/C(C)=O: 0.0
- C=C/C=C/C=N/[C@@H]1CO1: 26.5
- C=C/N=C/C=C/[C@@H]1CO1: 29.6
- C#C/C=C/C=N/CCO: 32.0
- C#C/N=C/C=C/CCO: 36.1
- C#C/N=C/C=C/COC: 46.9